# Reaction enthalpies from bond strengths, calculated (isolated molecules, 298.15 K, bond dissociation enthalpies in kJ/mol, from a machine-learned potential, ±2 kJ/mol)

COC(=O)C1CC(SC)CO1 + Cl -> COC(=O)C1CC(Cl)(SC)CO1 + [H][H]; broken C-H in COC(=O)C1CC(SC)CO1 384.4, Cl-H in Cl 431.1; formed C-Cl in COC(=O)C1CC(Cl)(SC)CO1 320.2, H-H in [H][H] 435.4; ΔH 815.5 - 755.6 = 59.9 kJ/mol

COC(=O)C1CC(c2ccccc2)CO1 + O -> COO + O=CC1CC(c2ccccc2)CO1; broken O-C in COC(=O)C1CC(c2ccccc2)CO1 416.6, O-H in O 496.4; formed O-O in COO 184.3, C-H in O=CC1CC(c2ccccc2)CO1 374.6; ΔH 913.0 - 558.9 = 354.1 kJ/mol